Bonds broken and formed, calculated (isolated molecules, 298.15 K, bond dissociation enthalpies in kJ/mol, from a machine-learned potential, ±2 kJ/mol)

COC(=O)CCOC=O + hydrogen peroxide (OO) -> COC(=O)CCO + performic acid (O=COO): ΔH -10 kJ/mol
  broken: C-O in COC(=O)CCOC=O 383, O-O in hydrogen peroxide (OO) 210
  formed: C-O in COC(=O)CCO 404, O-O in performic acid (O=COO) 199